Vibrations (calculated, isolated molecules, harmonic)

C=CC/C(CCc1ccccc1)=N\O, C12H15NO

Frequencies (harmonic, cm-1): 24, 29, 49, 53, 86, 122, 153, 221, 267, 296, 340, 367, 395, 411, 422, 445, 501, 558, 572, 610, 629, 703, 712, 762, 778, 840, 860, 888, 923, 934, 936, 948, 961, 988, 1002, 1006, 1019, 1024, 1032, 1050, 1101, 1117, 1170, 1180, 1198, 1216, 1233, 1243, 1281, 1314, 1323, 1333, 1352, 1367, 1369, 1414, 1455, 1481, 1486, 1488, 1498, 1533, 1632, 1654, 1686, 1708, 3044, 3045, 3067, 3096, 3109, 3123, 3140, 3165, 3165, 3173, 3186, 3195, 3208, 3235, 3850
Zero-point energy: 153.7 kcal/mol
Entropy at 298.15 K (vibrations below 60 cm^-1 counted as 60): 491.9 J/(mol K)
Rotational constants (GHz): 0.947, 0.470, 0.419

C=CC/C(CO)=N\O, C5H9NO2

Frequencies (harmonic, cm-1): 49, 77, 116, 197, 231, 287, 296, 314, 392, 412, 476, 558, 611, 709, 854, 910, 939, 957, 1007, 1023, 1031, 1090, 1131, 1217, 1265, 1274, 1311, 1321, 1339, 1413, 1457, 1471, 1482, 1512, 1690, 1727, 3005, 3033, 3054, 3109, 3144, 3174, 3239, 3764, 3847
Zero-point energy: 87.9 kcal/mol
Entropy at 298.15 K (vibrations below 60 cm^-1 counted as 60): 392.9 J/(mol K)
Rotational constants (GHz): 2.563, 1.474, 1.032